Geometry and vibrations, calculated (gas phase, Å, at the energy minimum)

**C=C(CO/C=C/CC)c1ccccc1, C13H16O**

30
C=C(CO/C=C/CC)c1ccccc1 C13H16O
C 0.7040 2.3861 -1.8071
C 0.5147 1.6271 -0.7211
C -0.2812 0.3628 -0.8419
O 0.4921 -0.7158 -0.3435
C -0.1205 -1.9268 -0.3450
C -1.3568 -2.2232 -0.7545
C -1.8973 -3.6204 -0.7091
C -2.3161 -4.1208 -2.0888
C 1.0128 2.0118 0.6178
C 2.1494 2.8153 0.7530
C 2.6009 3.2080 2.0055
C 1.9292 2.7968 3.1522
C 0.8101 1.9813 3.0331
C 0.3613 1.5861 1.7786
H 1.1992 3.3446 -1.7536
H 0.3464 2.0644 -2.7749
H -1.2138 0.4332 -0.2708
H -0.5430 0.1832 -1.8876
H 0.5426 -2.6844 0.0508
H -2.0079 -1.4571 -1.1562
H -1.1446 -4.2868 -0.2838
H -2.7609 -3.6588 -0.0404
H -1.4631 -4.1440 -2.7657
H -3.0680 -3.4621 -2.5240
H -2.7398 -5.1228 -2.0349
H 2.6975 3.1139 -0.1297
H 3.4855 3.8239 2.0872
H 2.2830 3.0977 4.1279
H 0.2875 1.6457 3.9178
H -0.5031 0.9411 1.7087

Harmonic vibrations (cm^-1): 27, 36, 47, 94, 113, 116, 158, 214, 235, 239, 294, 346, 377, 410, 417, 452, 503, 530, 597, 627, 663, 698, 721, 767, 784, 793, 817, 854, 926, 930, 932, 961, 981, 987, 1003, 1007, 1018, 1036, 1050, 1053, 1097, 1109, 1141, 1161, 1173, 1206, 1226, 1262, 1289, 1310, 1315, 1348, 1356, 1363, 1384, 1408, 1413, 1455, 1482, 1492, 1505, 1513, 1518, 1537, 1624, 1651, 1684, 1706, 3001, 3025, 3036, 3055, 3068, 3111, 3119, 3154, 3176, 3180, 3186, 3192, 3195, 3201, 3210, 3244
Zero-point energy: 674.1 kJ/mol
Entropy at 298.15 K (vibrations below 60 cm^-1 counted as 60): 492.8 J/(mol K)
Rotational constants (GHz): 1.571, 0.284, 0.252

**C=C(CO/C=C\CC)c1ccccc1, C13H16O**

30
C=C(CO/C=C\CC)c1ccccc1 C13H16O
C -2.7564 1.6561 -0.2577
C -1.8793 0.8544 0.3579
C -1.4509 1.1682 1.7684
O -0.0478 1.0629 1.9572
C 0.6686 1.9473 1.1967
C 1.8691 1.6443 0.7077
C 2.5325 0.3091 0.8336
C 2.7217 -0.3571 -0.5275
C -1.3277 -0.3607 -0.2803
C -1.1819 -0.4323 -1.6695
C -0.6937 -1.5813 -2.2774
C -0.3284 -2.6792 -1.5050
C -0.4475 -2.6131 -0.1217
C -0.9361 -1.4622 0.4859
H -3.1502 1.4256 -1.2370
H -3.1176 2.5541 0.2246
H -1.7965 2.1712 2.0365
H -1.8862 0.4609 2.4736
H 0.2032 2.9163 1.0483
H 2.3840 2.4253 0.1621
H 3.5051 0.4318 1.3163
H 1.9320 -0.3304 1.4788
H 1.7567 -0.5459 -0.9970
H 3.3037 0.2790 -1.1955
H 3.2445 -1.3081 -0.4280
H -1.4306 0.4287 -2.2740
H -0.5836 -1.6134 -3.3522
H 0.0600 -3.5710 -1.9760
H -0.1562 -3.4567 0.4881
H -1.0105 -1.4236 1.5631

Harmonic vibrations (cm^-1): 40, 47, 57, 72, 100, 119, 172, 215, 246, 268, 280, 355, 365, 410, 459, 483, 514, 543, 614, 627, 676, 702, 726, 750, 772, 793, 807, 855, 881, 924, 932, 939, 952, 979, 987, 1004, 1018, 1040, 1046, 1050, 1097, 1107, 1128, 1140, 1172, 1174, 1206, 1254, 1302, 1306, 1313, 1344, 1346, 1362, 1386, 1411, 1434, 1454, 1481, 1493, 1502, 1503, 1512, 1535, 1623, 1650, 1681, 1722, 3022, 3033, 3034, 3093, 3094, 3111, 3121, 3143, 3150, 3177, 3180, 3186, 3196, 3203, 3210, 3240
Zero-point energy: 673.8 kJ/mol
Entropy at 298.15 K (vibrations below 60 cm^-1 counted as 60): 490.1 J/(mol K)
Rotational constants (GHz): 0.798, 0.668, 0.457

**N/C=N/OC(=O)CCO, C4H8N2O3**

17
N/C=N/OC(=O)CCO C4H8N2O3
N 0.4247 -4.0824 -0.3519
C 0.7605 -2.7634 -0.2205
N -0.1458 -1.8614 -0.2250
O 0.5193 -0.5987 -0.2030
C -0.3318 0.4363 -0.0166
O -1.5213 0.3370 0.1143
C 0.4451 1.7273 0.0195
C -0.4814 2.9300 -0.0431
O -1.3385 3.0014 1.0757
H 1.0513 -4.7412 0.0720
H -0.5519 -4.2914 -0.2275
H 1.8174 -2.5264 -0.1652
H 1.1597 1.7346 -0.8041
H 1.0180 1.7458 0.9480
H 0.1116 3.8420 -0.0397
H -1.0551 2.9033 -0.9737
H -1.8819 2.2073 1.0408

Harmonic vibrations (cm^-1): 16, 45, 100, 111, 181, 251, 299, 313, 380, 426, 450, 550, 575, 591, 615, 702, 885, 905, 941, 986, 996, 1080, 1108, 1129, 1182, 1224, 1271, 1303, 1371, 1395, 1401, 1442, 1460, 1514, 1640, 1717, 1812, 3026, 3058, 3107, 3110, 3161, 3583, 3706, 3788
Zero-point energy: 352.3 kJ/mol
Entropy at 298.15 K (vibrations below 60 cm^-1 counted as 60): 411.0 J/(mol K)
Rotational constants (GHz): 6.583, 0.631, 0.592

**CC/C(O)=C\N(C)C, C6H13NO**

21
CC/C(O)=C\N(C)C C6H13NO
C -1.6332 2.2106 -0.3677
C -0.1975 1.8540 0.0135
C 0.3869 0.8380 -0.9062
O 0.6096 1.3509 -2.1562
C 0.6537 -0.4356 -0.5994
N 0.3931 -0.9877 0.6849
C 1.5796 -1.6421 1.2138
C -0.7232 -1.9222 0.6363
H -2.2782 1.3359 -0.2896
H -1.6829 2.5791 -1.3905
H -2.0259 2.9815 0.2932
H 0.4266 2.7484 -0.0340
H -0.1556 1.4560 1.0243
H 0.9524 0.6534 -2.7211
H 1.0781 -1.0996 -1.3602
H 1.3713 -2.0224 2.2128
H 2.3942 -0.9241 1.2749
H 1.9041 -2.4852 0.5843
H -0.9136 -2.3114 1.6359
H -0.5265 -2.7723 -0.0344
H -1.6132 -1.4050 0.2853

Harmonic vibrations (cm^-1): 38, 62, 140, 166, 225, 242, 250, 264, 343, 384, 408, 468, 483, 551, 628, 793, 817, 826, 921, 1003, 1060, 1080, 1088, 1108, 1121, 1189, 1223, 1237, 1261, 1309, 1328, 1347, 1409, 1439, 1440, 1470, 1486, 1491, 1501, 1504, 1506, 1517, 1517, 1744, 2943, 2949, 3022, 3042, 3050, 3076, 3079, 3114, 3122, 3128, 3131, 3137, 3820
Zero-point energy: 490.5 kJ/mol
Entropy at 298.15 K (vibrations below 60 cm^-1 counted as 60): 406.7 J/(mol K)
Rotational constants (GHz): 3.095, 1.214, 1.048

**CC(C)(C)CC(=O)CCCO, C9H18O2**

29
CC(C)(C)CC(=O)CCCO C9H18O2
C 1.2073 2.1679 -1.0431
C 1.2265 0.6779 -1.3808
C 1.3703 0.5173 -2.8943
C 2.4115 -0.0031 -0.6982
C -0.0943 0.0147 -0.9806
C -0.5395 0.0962 0.4615
O 0.1628 0.5180 1.3577
C -1.9600 -0.3731 0.7144
C -2.3038 -0.5463 2.1851
C -1.7988 -1.8634 2.7513
O -0.4301 -2.1016 2.4701
H 2.1116 2.6467 -1.4214
H 0.3512 2.6593 -1.5104
H 1.1572 2.3283 0.0313
H 1.3752 -0.5361 -3.1792
H 0.5491 1.0076 -3.4199
H 2.3045 0.9639 -3.2363
H 2.4370 -1.0675 -0.9396
H 2.3609 0.1049 0.3821
H 3.3451 0.4405 -1.0474
H -0.0581 -1.0543 -1.2215
H -0.9093 0.4195 -1.5907
H -2.1218 -1.2996 0.1577
H -2.6093 0.3746 0.2491
H -3.3861 -0.5111 2.3198
H -1.8810 0.2863 2.7490
H -2.3397 -2.6944 2.2973
H -1.9844 -1.8957 3.8288
H 0.0459 -1.2775 2.6080

Harmonic vibrations (cm^-1): 18, 30, 106, 109, 135, 171, 227, 257, 259, 282, 293, 298, 330, 332, 394, 398, 429, 451, 475, 524, 663, 765, 775, 845, 882, 904, 947, 950, 957, 962, 964, 1033, 1045, 1058, 1081, 1106, 1129, 1168, 1206, 1248, 1252, 1296, 1298, 1328, 1362, 1382, 1394, 1400, 1401, 1410, 1427, 1442, 1445, 1458, 1483, 1485, 1494, 1499, 1510, 1517, 1526, 1530, 1764, 3006, 3016, 3021, 3026, 3028, 3031, 3044, 3050, 3072, 3074, 3093, 3095, 3098, 3100, 3105, 3135, 3141, 3801
Zero-point energy: 683.3 kJ/mol
Entropy at 298.15 K (vibrations below 60 cm^-1 counted as 60): 470.6 J/(mol K)
Rotational constants (GHz): 2.222, 0.531, 0.507

**CC(=O)OC[C@H](C(=O)O)c1ccc(Cl)cc1, C11H11ClO4**

27
CC(=O)OC[C@H](C(=O)O)c1ccc(Cl)cc1 C11H11ClO4
C 0.6749 -4.4542 -0.2127
C 0.9254 -2.9803 -0.3053
O 1.9176 -2.4110 0.0719
O -0.1258 -2.3485 -0.8673
C 0.0136 -0.9287 -1.0035
C -0.2877 -0.2205 0.3093
C -1.7262 -0.4560 0.7096
O -2.6571 -0.5093 -0.0508
O -1.8621 -0.5653 2.0433
C -0.0256 1.2638 0.1659
C 1.0933 1.8312 0.7712
C 1.3806 3.1816 0.6138
C 0.5359 3.9653 -0.1596
Cl 0.8830 5.6489 -0.3604
C -0.5842 3.4218 -0.7737
C -0.8601 2.0701 -0.6086
H -0.1533 -4.6341 0.4705
H 0.3900 -4.8450 -1.1864
H 1.5676 -4.9494 0.1509
H -0.7082 -0.6411 -1.7622
H 1.0243 -0.6877 -1.3236
H 0.3617 -0.6171 1.0868
H -2.8072 -0.6645 2.2155
H 1.7488 1.2128 1.3697
H 2.2467 3.6236 1.0833
H -1.2287 4.0498 -1.3703
H -1.7370 1.6439 -1.0774

Harmonic vibrations (cm^-1): 28, 37, 40, 42, 59, 78, 88, 133, 156, 180, 251, 278, 329, 345, 359, 414, 416, 475, 502, 531, 596, 612, 629, 647, 666, 694, 733, 768, 826, 845, 854, 878, 898, 968, 990, 1005, 1036, 1056, 1074, 1079, 1113, 1121, 1128, 1173, 1201, 1222, 1270, 1272, 1300, 1318, 1332, 1348, 1405, 1419, 1424, 1450, 1480, 1483, 1488, 1531, 1621, 1645, 1798, 1813, 3067, 3092, 3112, 3142, 3161, 3183, 3185, 3188, 3213, 3214, 3766
Zero-point energy: 540.0 kJ/mol
Entropy at 298.15 K (vibrations below 60 cm^-1 counted as 60): 539.4 J/(mol K)
Rotational constants (GHz): 0.968, 0.215, 0.195